Geometry and vibrations (computed, isolated molecules, Å, at the energy minimum)

c1nnnc2c1N[C@H]1NCCCC[C@@H]21, C9H13N5

Frequencies (harmonic, cm-1): 64, 90, 163, 176, 249, 266, 304, 330, 351, 403, 440, 473, 506, 535, 549, 564, 629, 674, 690, 730, 764, 794, 830, 859, 874, 901, 908, 919, 959, 966, 999, 1036, 1048, 1074, 1095, 1115, 1150, 1176, 1203, 1219, 1245, 1262, 1274, 1292, 1297, 1319, 1342, 1357, 1380, 1393, 1403, 1410, 1420, 1442, 1476, 1480, 1489, 1500, 1508, 1515, 1592, 1639, 3010, 3021, 3030, 3037, 3042, 3065, 3081, 3083, 3086, 3088, 3195, 3555, 3610
Zero-point energy: 143.0 kcal/mol
Entropy at 298.15 K (vibrations below 60 cm^-1 counted as 60): 424.8 J/(mol K)
Rotational constants (GHz): 1.218, 0.627, 0.531

27
c1nnnc2c1N[C@H]1NCCCC[C@@H]21
C 0.9475 -1.4051 1.2071
N 0.4530 -0.3115 -3.7418
H -2.0222 1.7098 -1.0847
H 1.5956 -2.0264 1.8275
C 0.9406 0.9631 0.1634
H 1.3721 0.4647 2.2058
N 1.7694 -0.3304 -1.8394
H -0.4703 2.4725 0.8643
C 0.8812 0.4254 -1.2386
H -1.3551 0.9331 2.1528
C -0.5154 1.4938 0.3893
H -0.7727 -2.5987 1.6550
H 1.0230 -1.8073 0.1950
N -1.4438 0.7177 1.1702
C -0.4810 0.4534 -3.1467
C -1.5141 -0.7234 0.9473
H 1.5818 1.8492 0.1285
C -0.2973 0.8650 -1.8453
H -1.3435 0.6994 -3.7496
H -1.4257 -0.9048 -0.1264
N 1.5400 -0.6925 -3.1187
H 2.5826 -0.0430 1.0461
C 1.5074 0.0150 1.2176
H -0.5344 -1.2663 2.7663
C -0.4824 -1.5468 1.7091
N -1.0219 1.6459 -0.9867
H -2.5143 -1.0520 1.2327

OCc1onnc1C(F)F, C4H4F2N2O2

Frequencies (harmonic, cm-1): 28, 61, 141, 150, 166, 314, 366, 384, 402, 513, 582, 646, 674, 712, 791, 826, 966, 1009, 1074, 1084, 1118, 1185, 1215, 1283, 1362, 1380, 1393, 1413, 1438, 1481, 1505, 1667, 3056, 3135, 3141, 3829
Zero-point energy: 57.9 kcal/mol
Entropy at 298.15 K (vibrations below 60 cm^-1 counted as 60): 397.1 J/(mol K)
Rotational constants (GHz): 1.627, 1.337, 0.852

14
OCc1onnc1C(F)F
C 0.9553 0.2672 -0.0538
O -1.8656 -1.3948 -0.3308
H 2.1763 -0.2119 1.6442
C -0.1841 0.2578 -0.7923
H -1.3952 -1.7203 0.4410
C 1.1542 0.0649 1.3999
O 0.1525 0.4776 -2.0586
C -1.6116 -0.0107 -0.4402
N 1.9999 0.4970 -0.9127
H -1.8513 0.5180 0.4838
F 0.8286 1.1798 2.0999
H -2.2498 0.3666 -1.2341
F 0.3143 -0.9203 1.8393
N 1.5764 0.6292 -2.0858

C1CNC[C@H]2[C@H](C1)CC[C@H]1CCNC[C@H]12, C13H24N2

Frequencies (harmonic, cm-1): 79, 89, 139, 162, 186, 215, 252, 271, 293, 322, 331, 362, 369, 380, 420, 450, 485, 514, 546, 549, 613, 676, 726, 776, 784, 814, 844, 868, 872, 900, 902, 917, 960, 973, 975, 996, 1014, 1042, 1055, 1059, 1070, 1084, 1094, 1110, 1124, 1138, 1152, 1168, 1181, 1188, 1207, 1211, 1220, 1251, 1255, 1262, 1279, 1287, 1303, 1314, 1319, 1324, 1335, 1346, 1354, 1370, 1371, 1377, 1384, 1387, 1393, 1395, 1410, 1418, 1422, 1435, 1481, 1482, 1484, 1489, 1492, 1498, 1503, 1506, 1510, 1519, 1522, 2946, 2952, 2952, 2971, 2982, 2999, 3000, 3007, 3014, 3023, 3026, 3031, 3032, 3050, 3055, 3057, 3069, 3072, 3076, 3078, 3079, 3082, 3533, 3560
Zero-point energy: 229.1 kcal/mol
Entropy at 298.15 K (vibrations below 60 cm^-1 counted as 60): 462.1 J/(mol K)
Rotational constants (GHz): 1.212, 0.391, 0.336

39
C1CNC[C@H]2[C@H](C1)CC[C@H]1CCNC[C@H]12
H -1.1276 -1.9497 1.1110
H 2.1801 0.3152 3.3358
N -2.9450 -1.5306 0.2005
C 0.3116 0.4313 0.6900
C -1.1817 0.1227 0.5099
H 0.9988 -0.7605 -0.9614
H 1.0483 -1.3901 1.6336
C 1.0974 0.2774 -0.6166
C 0.4801 1.1820 -1.6810
C -1.7899 0.9923 -0.6002
C -1.4973 -1.3541 0.2762
H 2.7493 1.5360 -0.0183
H -1.7119 2.0352 -0.2729
H -1.4195 1.5608 -2.6399
C 3.3446 -0.5217 0.3119
H -3.8287 0.9960 0.0900
N 2.1503 0.2952 2.3278
H 4.1939 0.3725 2.0746
C -3.2716 0.6614 -0.7874
H 3.6007 -1.2719 2.3019
H 0.3800 1.4899 0.9692
C 3.3777 -0.3075 1.8239
C 2.5960 0.5549 -0.4755
C -0.9959 0.8768 -1.9006
C -3.5061 -0.8323 -0.9507
C 0.9092 -0.3278 1.8757
H -3.0663 -1.1785 -1.8980
H 4.3780 -0.5890 -0.0317
H 2.8913 -1.4899 0.0862
H -1.0925 -0.1286 -2.3182
H 0.5951 2.2241 -1.3629
H -3.1620 -2.5158 0.1394
H -4.5754 -1.0388 -0.9933
H 1.0305 1.0758 -2.6187
H -3.6643 1.1968 -1.6550
H -0.9929 -1.7143 -0.6325
H 3.0149 0.6046 -1.4837
H 0.1886 -0.2865 2.6957
H -1.6880 0.3869 1.4452

C1CNC[C@H]2[C@H](C1)CC[C@H]1CCNC[C@@H]12, C13H24N2

Frequencies (harmonic, cm-1): 40, 81, 116, 172, 198, 240, 271, 279, 294, 329, 349, 358, 391, 403, 421, 431, 480, 508, 530, 552, 573, 630, 762, 805, 812, 837, 853, 861, 887, 896, 917, 924, 941, 964, 981, 992, 1014, 1034, 1038, 1057, 1078, 1089, 1108, 1134, 1139, 1141, 1152, 1170, 1186, 1188, 1198, 1202, 1222, 1242, 1259, 1268, 1270, 1287, 1300, 1318, 1320, 1330, 1339, 1340, 1351, 1354, 1370, 1374, 1382, 1387, 1398, 1400, 1402, 1406, 1428, 1432, 1481, 1486, 1487, 1490, 1493, 1498, 1501, 1503, 1504, 1512, 1518, 2913, 2928, 2942, 2945, 2967, 2985, 2999, 3000, 3012, 3017, 3026, 3037, 3042, 3053, 3055, 3060, 3067, 3068, 3074, 3078, 3083, 3083, 3534, 3550
Zero-point energy: 229.0 kcal/mol
Entropy at 298.15 K (vibrations below 60 cm^-1 counted as 60): 463.7 J/(mol K)
Rotational constants (GHz): 1.155, 0.400, 0.321

39
C1CNC[C@H]2[C@H](C1)CC[C@H]1CCNC[C@@H]12
H 1.5903 2.1742 -0.3206
H 2.8042 1.6799 1.8613
H 0.5129 -3.1761 0.2059
H -1.3205 -1.9976 1.4460
C 0.1085 -2.2260 -0.1520
C 3.6860 0.7336 0.2924
C -1.5325 1.7622 -0.2868
C -0.9550 0.4592 0.2589
H 1.1325 -1.0977 1.3461
C 3.2813 -0.2231 -0.8160
H 0.7392 1.9477 1.2009
H -1.4892 1.7172 -1.3889
H 4.0883 1.6521 -0.1603
H -0.9374 2.6187 0.0293
C -3.2922 -0.4418 0.2495
C -1.3089 -2.0163 0.3511
H -1.8269 -0.7414 -1.2756
H -4.7904 1.1058 0.0839
H -3.8170 0.8570 -1.3738
H -0.9954 0.5134 1.3549
H 2.3303 -2.0887 -1.1735
H -3.3505 -0.4406 1.3412
H 0.0876 -2.2895 -1.2461
C 2.4594 -1.4102 -0.3255
H -3.9376 -1.2436 -0.1171
H 2.7175 0.3201 -1.5774
H -1.9538 -2.8413 0.0383
C -3.7817 0.8979 -0.2730
H 3.0354 -1.9618 0.4217
N 2.5515 0.9935 1.1654
H -3.2393 2.8524 -0.0922
H 4.1833 -0.5854 -1.3124
H 0.5557 0.3448 -1.2449
C 1.3558 1.4362 0.4609
C 1.0588 -1.1001 0.2564
C -1.8515 -0.6997 -0.1769
H 4.4786 0.2879 0.8966
N -2.8925 1.9500 0.2027
C 0.5151 0.2769 -0.1504